## Bond strengths of COCC(=O)C(C)=O (calculated, gas phase, 298.15 K, from a machine-learned potential, ±1.9 kJ/mol)

bond	radicals formed	bond dissociation enthalpy (kJ/mol)
C-C	COC[C]=O + acetyl radical, C[C]=O	302
C-O	methoxy radical, C[O] + [CH2]C(=O)C(C)=O	316
C-C	[CH2]OC + CC(=O)[C]=O	325
C-H	CO[CH]C(=O)C(C)=O + hydrogen atom, [H]	340
C-C	COCC(=O)[C]=O + methyl radical, [CH3]	348
C-O	methyl radical, [CH3] + CC(=O)C(=O)C[O]	354
C-H	[CH2]C(=O)C(=O)COC + hydrogen atom, [H]	398
C-H	[CH2]OCC(=O)C(C)=O + hydrogen atom, [H]	407